## Reaction thermochemistry, computed (isolated molecules, 298.15 K, ±0.03 eV)

reaction,type,ΔH (eV)
OCc1ccc2ccc(C(F)(F)F)nc2c1 + chlorine (ClCl) ⇌ OC(Cl)c1ccc2ccc(C(F)(F)F)nc2c1 + hydrogen chloride (Cl),chlorination of a saturated carbon,-1.403
CN(C)CCCCC#N + methane (C) ⇌ CCCCC#N + trimethylamine (CN(C)C),exchange of groups with methane,0.197